## Computed bond dissociation enthalpies of CSCC#CCS(C)(=O)=O (gas phase, 298.15 K, ±0.02 eV)

| bond | radicals formed | bond dissociation enthalpy (eV) |
| --- | --- | --- |
| C-S | [CH2]C#CCSC + C[S](=O)=O | 2.630 |
| C-S | C[S] + [CH2]C#CCS(C)(=O)=O | 2.723 |
| C-S | CSCC#CC[S](=O)=O + methyl radical, [CH3] | 3.197 |
| C-S | methyl radical, [CH3] + CS(=O)(=O)CC#CC[S] | 3.330 |
| C-H | CS[CH]C#CCS(C)(=O)=O + hydrogen atom, [H] | 3.683 |
| C-H | CSCC#C[CH]S(C)(=O)=O + hydrogen atom, [H] | 3.944 |
| C-H | [CH2]SCC#CCS(C)(=O)=O + hydrogen atom, [H] | 4.119 |
| C-H | [CH2]S(=O)(=O)CC#CCSC + hydrogen atom, [H] | 4.544 |
| C-C | [CH2]SC + [C]#CCS(C)(=O)=O | 5.179 |
| C-C | [C]#CCSC + [CH2]S(C)(=O)=O | 5.544 |